Computed tautomers (isolated molecules, 298.15 K, from a machine-learned potential, ±2 kJ/mol):

| tautomer A | tautomer B | ΔH (A to B) (kJ/mol) | ΔG (A to B) (kJ/mol) |
| --- | --- | --- | --- |
| C=C(O)Oc1cccc(P(C)(C)=O)c1 | CC(=O)Oc1cccc(P(C)(C)=O)c1 | -103 | -105 |
| C=C(O)c1snnc1Br | CC(=O)c1snnc1Br | -42 | -44 |
| CC=C(O)Nc1cccc(F)c1 | CCC(=O)Nc1cccc(F)c1 | -98 | -100 |
| CCC(O)=Nc1cccc(F)c1 | CCC(=O)Nc1cccc(F)c1 | -44 | -46 |